Distorted molecules: calculated positions (Å) and forces (eV/Å, ±0.009); atoms in the order of the SMILES, hydrogens last

CC#C/C=N/CB(O)O:

Energy above the relaxed shape: 0.43 eV

atom x y z Fx Fy Fz
C1 1.50 -3.82 1.01 0.33 -0.91 1.29
C2 0.75 -2.62 0.85 -2.74 4.90 -0.98
C3 0.14 -1.53 0.68 2.51 -4.89 0.81
C4 -0.66 -0.40 0.54 1.53 3.45 -0.87
N5 -0.11 0.78 0.29 -0.11 -3.23 1.03
C6 -0.96 1.90 0.13 -1.37 0.20 -0.64
B7 -0.57 2.66 -1.19 1.09 -0.30 0.52
O8 0.64 2.40 -1.75 -0.88 1.53 -1.41
O9 -1.35 3.63 -1.67 -1.45 0.05 0.81
H10 2.17 -4.02 0.19 0.33 -0.01 -0.43
H11 2.07 -3.79 1.95 0.08 0.07 -0.34
H12 0.84 -4.68 1.13 -0.16 -0.11 -0.21
H13 -1.73 -0.48 0.61 -0.73 -0.16 0.14
H14 -0.86 2.59 0.96 0.23 0.23 0.33
H15 -2.01 1.60 0.11 -0.20 0.11 0.06
H16 1.09 1.72 -1.31 0.91 -1.52 1.07
H17 -1.03 4.06 -2.44 0.63 0.60 -1.17

C/N=C(/C)CC(F)(F)F:

Energy above the relaxed shape: 0.16 eV

atom x y z Fx Fy Fz
C1 -0.15 -1.03 -1.99 -0.01 0.00 0.01
N2 0.85 -0.98 -0.93 0.00 0.01 0.02
C3 0.55 -0.47 0.19 -0.07 -0.04 -0.09
C4 1.59 -0.45 1.28 -0.04 0.03 0.01
C5 -0.81 0.09 0.55 -1.71 -0.95 -1.33
C6 -0.90 1.59 0.42 -0.13 -0.05 -0.13
F7 -0.61 2.01 -0.82 0.02 0.01 0.01
F8 -2.13 2.02 0.71 0.01 0.02 0.02
F9 -0.06 2.22 1.25 0.02 -0.01 0.01
H10 -0.92 -1.77 -1.76 0.01 0.01 -0.01
H11 0.34 -1.34 -2.91 0.02 -0.01 -0.02
H12 -0.63 -0.07 -2.17 0.01 -0.01 0.00
H13 1.78 0.56 1.62 0.00 -0.01 0.00
H14 1.24 -1.03 2.14 0.00 -0.01 0.01
H15 2.51 -0.89 0.90 0.01 0.00 -0.01
H16 -1.67 -0.37 -0.13 1.91 1.06 1.56
H17 -1.04 -0.14 1.59 -0.06 -0.04 -0.06

C=CC/C=C/O[C@H](C=C)NC(C)=O:

Energy above the relaxed shape: 0.38 eV

atom x y z Fx Fy Fz
C1 0.12 0.85 -4.51 -2.16 1.32 -1.98
C2 0.85 0.22 -3.65 1.98 -0.82 1.35
C3 0.35 -0.87 -2.75 2.06 0.35 0.87
C4 0.48 -0.50 -1.30 -0.43 0.44 -0.70
C5 1.30 -1.15 -0.49 0.15 -0.75 -0.03
O6 1.53 -0.96 0.82 0.31 0.42 1.42
C7 0.87 0.10 1.48 -1.31 1.08 -1.00
C8 1.62 0.45 2.74 -1.00 -0.78 -0.36
C9 1.07 0.70 3.91 0.36 0.05 -0.59
N10 -0.56 -0.25 1.72 3.45 -0.12 0.32
C11 -1.57 0.44 1.22 -2.20 -0.62 0.37
C12 -2.94 -0.14 1.60 0.15 0.96 -0.28
O13 -1.45 1.42 0.54 0.12 1.23 -0.82
H14 -0.96 0.63 -4.65 0.99 0.12 0.21
H15 0.51 1.65 -5.15 -0.05 -0.32 0.30
H16 1.92 0.47 -3.54 -0.71 -0.13 -0.06
H17 0.95 -1.77 -2.90 -0.14 -0.14 -0.20
H18 -0.65 -1.07 -2.98 -1.83 -0.50 -0.45
H19 -0.10 0.35 -0.97 -0.02 0.03 0.11
H20 1.86 -2.03 -0.78 -0.04 0.09 -0.33
H21 0.83 1.01 0.81 0.03 -0.94 0.66
H22 2.67 0.43 2.62 1.17 0.07 -0.15
H23 0.03 0.72 4.03 -1.13 -0.05 0.16
H24 1.67 0.94 4.75 0.52 0.21 0.72
H25 -0.69 -1.04 2.30 -0.32 -0.55 0.36
H26 -3.50 -0.30 0.69 -0.06 0.05 0.05
H27 -3.46 0.61 2.22 0.10 -0.29 -0.24
H28 -2.87 -1.07 2.14 0.01 -0.43 0.29

O=C[C@H](C[C@@H]1CO1)c1ccc([N+](=O)[O-])cc1:

Energy above the relaxed shape: 0.90 eV

atom x y z Fx Fy Fz
O1 -0.67 3.09 0.30 0.22 1.69 -0.78
C2 -1.03 2.04 0.72 -0.43 -1.84 1.40
C3 -0.10 0.84 0.85 0.02 0.82 -1.85
C4 1.36 1.21 0.50 0.03 -1.95 2.01
C5 1.97 2.05 1.61 -0.50 0.22 -2.06
C6 3.30 1.73 2.07 1.66 4.49 1.46
O7 2.20 1.42 2.83 -1.64 -1.37 1.64
C8 -0.63 -0.22 -0.10 -0.07 -3.30 4.07
C9 -0.87 -1.57 0.47 0.04 2.63 -3.50
C10 -1.31 -2.57 -0.40 -0.21 0.26 1.57
C11 -1.60 -2.22 -1.69 0.62 0.87 -2.68
N12 -2.04 -3.29 -2.65 -0.34 -1.54 2.31
O13 -2.21 -3.00 -3.81 -0.01 -0.04 -0.38
O14 -2.24 -4.43 -2.13 0.32 1.82 -1.20
C15 -1.33 -0.96 -2.27 -0.80 -2.44 1.90
C16 -0.88 0.01 -1.39 0.27 2.20 -2.80
H17 -2.06 1.86 1.12 0.40 0.21 -0.37
H18 -0.14 0.48 1.84 -0.10 -0.40 0.99
H19 1.42 1.70 -0.43 0.04 0.79 -1.23
H20 1.92 0.23 0.42 -0.36 0.96 0.08
H21 1.58 3.06 1.64 0.21 0.03 0.28
H22 3.90 2.59 2.54 -0.67 -1.29 -0.87
H23 3.88 0.99 1.68 1.10 -2.04 -1.04
H24 -0.68 -1.71 1.48 0.29 -0.51 1.58
H25 -1.53 -3.56 -0.06 0.08 -0.21 0.05
H26 -1.55 -0.84 -3.29 -0.04 0.46 -0.91
H27 -0.68 1.01 -1.81 -0.14 -0.51 0.33

S=C(CS)c1cccs1:

Energy above the relaxed shape: 2.69 eV

atom x y z Fx Fy Fz
S1 -1.97 -1.09 2.12 1.08 0.08 -1.49
C2 -0.70 -0.98 1.05 1.73 3.41 -1.04
C3 0.62 -1.68 1.32 1.44 2.11 -6.73
S4 2.02 -0.86 2.01 -2.01 0.75 2.71
C5 -0.49 0.14 -0.16 -6.54 -3.41 6.42
C6 0.44 0.37 -1.00 3.68 0.05 -2.69
C7 0.01 1.40 -1.89 4.97 -0.63 -1.95
C8 -1.21 1.83 -1.67 -1.44 2.80 -1.62
S9 -2.00 1.11 -0.40 1.10 -1.11 0.81
H10 1.14 -1.96 0.16 -1.69 0.67 2.87
H11 0.31 -2.56 1.61 -0.52 -4.71 2.56
H12 1.18 -0.53 3.15 1.78 -0.17 -1.35
H13 1.43 -0.17 -1.06 -1.30 0.83 0.08
H14 0.80 1.74 -2.65 -1.83 -0.09 0.98
H15 -1.56 2.71 -2.24 -0.45 -0.58 0.44

C=C[C@H](S/C=C/S)[S@](C)=O:

Energy above the relaxed shape: 7.59 eV

atom x y z Fx Fy Fz
C1 1.54 0.37 2.45 -4.15 -12.15 3.41
C2 0.86 -0.65 1.73 0.19 -1.22 5.76
C3 0.20 -0.61 0.47 -0.05 0.82 -3.06
S4 0.47 1.00 -0.32 0.70 -0.06 -0.79
C5 0.46 0.40 -1.97 16.22 5.33 5.99
C6 1.32 0.89 -2.95 1.38 -2.54 2.84
S7 1.21 0.46 -4.63 4.28 2.09 -0.14
S8 -1.60 -0.77 0.32 -1.91 -5.67 3.57
C9 -2.30 0.41 1.67 14.04 -1.24 0.17
O10 -1.91 -2.39 0.94 0.89 4.90 -2.00
H11 1.81 1.16 2.08 2.76 8.56 -4.02
H12 1.85 0.08 3.50 -0.40 0.56 -1.55
H13 0.47 -1.71 2.30 1.48 3.01 -1.26
H14 0.51 -1.38 -0.30 -0.12 0.56 1.12
H15 -0.26 0.30 -2.37 -17.79 -3.62 -8.04
H16 2.34 0.95 -2.54 -0.24 1.03 -0.93
H17 0.08 0.00 -4.65 -4.16 -1.60 0.15
H18 -1.72 0.24 2.55 -1.15 -0.71 0.99
H19 -3.15 0.45 1.40 -11.78 0.38 -2.14
H20 -1.73 1.20 1.22 -0.23 1.57 -0.08

C#CCC[C@H](SC)C(=O)O:

Energy above the relaxed shape: 1.39 eV

atom x y z Fx Fy Fz
C1 -1.89 2.03 -2.33 -0.02 0.01 0.01
C2 -0.96 1.28 -2.18 0.01 0.00 0.00
C3 0.17 0.39 -1.94 -0.02 -0.04 0.00
C4 0.73 0.51 -0.52 0.07 0.05 -0.05
C5 -0.31 0.21 0.55 0.32 -0.56 -0.20
S6 0.27 0.52 2.24 0.00 -0.09 0.03
C7 1.71 -0.55 2.33 0.05 -0.02 0.01
C8 -0.80 -1.21 0.48 3.49 -5.57 -1.62
O9 0.03 -2.34 0.12 -5.12 6.76 2.26
O10 -2.09 -1.33 0.83 1.37 -0.39 -0.42
H11 -2.72 2.68 -2.49 0.00 0.00 0.00
H12 -0.14 -0.64 -2.12 0.01 0.01 0.02
H13 0.96 0.60 -2.66 0.01 0.01 0.00
H14 1.10 1.52 -0.35 -0.02 0.00 0.01
H15 1.56 -0.18 -0.41 -0.03 -0.02 0.01
H16 -1.17 0.88 0.44 -0.07 -0.08 -0.02
H17 2.52 -0.19 1.71 -0.01 0.01 0.01
H18 1.45 -1.57 2.06 -0.03 0.01 -0.03
H19 2.03 -0.53 3.37 -0.01 0.02 0.00
H20 -2.30 -2.27 0.81 -0.01 -0.12 -0.01

O=C(OO)[C@H]1C[C@H](S)CO1:

Energy above the relaxed shape: 0.84 eV

atom x y z Fx Fy Fz
O1 -1.60 -1.22 -0.63 -0.57 -2.26 -0.26
C2 -1.66 -0.07 -0.41 -0.80 1.67 0.04
O3 -2.80 0.63 -0.10 -0.04 -1.19 -0.17
O4 -3.94 -0.30 -0.04 -1.42 4.33 1.18
C5 -0.51 0.84 -0.42 2.70 -1.37 1.24
C6 0.33 0.62 0.90 -0.77 -0.84 0.30
C7 1.20 -0.52 0.47 1.11 -0.44 -1.59
S8 2.66 -0.97 1.42 0.85 2.78 -0.35
C9 1.51 -0.16 -1.02 -1.54 -1.73 0.28
O10 0.39 0.57 -1.50 -0.84 0.38 0.58
H11 -3.55 -1.08 -0.27 2.02 -3.79 -1.15
H12 -0.84 1.80 -0.45 -0.87 2.93 -0.42
H13 -0.28 0.25 1.76 0.23 0.77 -0.53
H14 0.95 1.47 1.18 -0.33 0.28 -0.11
H15 0.65 -1.43 0.48 -0.61 -0.58 -0.09
H16 3.27 0.36 1.24 -0.73 -2.21 0.45
H17 1.65 -1.00 -1.71 -0.12 -0.26 0.52
H18 2.38 0.41 -1.11 1.74 1.53 0.08